## Conformers, computed (gas phase, atoms numbered as in the SMILES, hydrogens last, ±0.1 kcal/mol)

### COC(=O)[C@@H]1C(=O)OC[C@@H]1N(C)C

conformer: shape, energy above the lowest (kcal/mol)
1: C1-O2-C3-O4 -2°; O2-C3-C5-C6 41°; C9-C10-N11-C12 56°, 0.00
2: C1-O2-C3-O4 2°; O2-C3-C5-C6 -141°; C9-C10-N11-C12 54°, 0.38
3: C1-O2-C3-O4 3°; O2-C3-C5-C6 -159°; C9-C10-N11-C12 -47°, 2.62
4: C1-O2-C3-O4 0°; O2-C3-C5-C6 -137°; C9-C10-N11-C12 167°, 3.27
5: C1-O2-C3-O4 0°; O2-C3-C5-C6 42°; C9-C10-N11-C12 170°, 3.38

### CC(=O)N/C=C\C=N/c1ccc(Cl)cc1

1: C1-C2-N4-C5 173°; C2-N4-C5-C6 -180°; C5-C6-C7-N8 35°; C7-N8-C9-C10 55°, 0.00
2: C1-C2-N4-C5 178°; C2-N4-C5-C6 -180°; C5-C6-C7-N8 -180°; C7-N8-C9-C10 94°, 0.71
3: C1-C2-N4-C5 0°; C2-N4-C5-C6 179°; C5-C6-C7-N8 180°; C7-N8-C9-C10 93°, 2.09

### c1csc([C@H]2CC[C@H](C3CC3)CC2)c1

1: S3-C4-C5-C6 -62°; C7-C8-C9-C10 83°; C4 on C5 equatorial; C9 on C8 equatorial, 0.00
2: S3-C4-C5-C6 118°; C7-C8-C9-C10 153°; C4 on C5 equatorial; C9 on C8 equatorial, 0.53
3: S3-C4-C5-C6 -63°; C7-C8-C9-C10 -46°; C4 on C5 equatorial; C9 on C8 equatorial, 1.68
4: S3-C4-C5-C6 -61°; C7-C8-C9-C10 157°, 6.71
5: S3-C4-C5-C6 90°; C7-C8-C9-C10 155°, 7.05

### C1CC[C@@H]2CNCC[C@@H]2SC1

1: C3 on C4 equatorial; S10 on C9 axial, 0.00
2: C3 on C4 axial; S10 on C9 equatorial, 1.13
3: C3 on C4 equatorial; S10 on C9 axial, 2.25
4: C3 on C4 axial; S10 on C9 equatorial, 3.74
5: differs in other angles, 4.57

### C#CC[C@@H](C)N=[N+]=[N-]

1: C2-C3-C4-C5 63°; C3-C4-N6-N7 175°, 0.00
2: C2-C3-C4-C5 63°; C3-C4-N6-N7 -69°, 0.29
3: C2-C3-C4-C5 178°; C3-C4-N6-N7 92°, 0.34
4: C2-C3-C4-C5 -61°; C3-C4-N6-N7 -90°, 0.47
5: C2-C3-C4-C5 -58°; C3-C4-N6-N7 59°, 0.99

### C[Si](C)(C)C(=C=O)CN

1: C1-Si2-C5-C6 102°; Si2-C5-C8-N9 54°; C5-C8-N9-H21 64°, 0.00
2: C1-Si2-C5-C6 112°; Si2-C5-C8-N9 -85°; C5-C8-N9-H21 -61°, 0.51